## Reaction thermochemistry (calculated, isolated molecules, 298.15 K, machine-learned potential, ±0.5 kcal/mol)

| reaction | type | heat of reaction (kcal/mol) | Gibbs energy of reaction (kcal/mol) |
| --- | --- | --- | --- |
| OCOCO = O=COCO + [H][H] | loss of hydrogen from the alcohol | 3.3 | -5.0 |
| OCOCS + ClCl = OC(Cl)OCS + Cl | chlorination of a saturated carbon | -33.4 | -32.8 |
| SCOCBr + N = NCOCS + Br | exchange of bromine for amino | 1.2 | 1.4 |
| C=C(C)CON=O + Br = CC(C)(Br)CON=O | addition of hydrogen bromide to the C=C bond | -19.3 | -7.7 |